## Conformers, computed (gas phase, atoms numbered as in the SMILES, hydrogens last, ±0.4 kJ/mol)

### C[Si](C)(C)[C@H](NC(N)=O)C(=O)O

| conformer | shape | energy above the lowest (kJ/mol) |
| --- | --- | --- |
| 1 | C1-Si2-C5-N6 -164°; Si2-C5-N6-C7 97°; C5-N6-C7-N8 168°; N6-C7-N8-H24 165°; Si2-C5-C10-O11 112° | 0.00 |
| 2 | C1-Si2-C5-N6 78°; Si2-C5-N6-C7 95°; C5-N6-C7-N8 174°; N6-C7-N8-H24 -166°; Si2-C5-C10-O11 111° | 1.69 |
| 3 | C1-Si2-C5-N6 -142°; Si2-C5-N6-C7 -56°; C5-N6-C7-N8 177°; N6-C7-N8-H24 -172°; Si2-C5-C10-O11 -89°; hydrogen bond O12-H···O9 1.76 Å | 6.16 |
| 4 | C1-Si2-C5-N6 61°; Si2-C5-N6-C7 158°; C5-N6-C7-N8 -177°; N6-C7-N8-H24 31°; Si2-C5-C10-O11 3°; hydrogen bond O12-H···O9 1.74 Å | 7.77 |

### C[Si](C)(C)[C@H](NCC#N)C(=O)O

| conformer | shape | energy above the lowest (kJ/mol) |
| --- | --- | --- |
| 1 | C1-Si2-C5-N6 80°; Si2-C5-N6-C7 174°; C5-N6-C7-C8 -57°; Si2-C5-C10-O11 112°; C5-C10-O12-H26 -180° | 0.00 |
| 2 | C1-Si2-C5-N6 77°; Si2-C5-N6-C7 168°; C5-N6-C7-C8 -59°; Si2-C5-C10-O11 -69°; C5-C10-O12-H26 -177° | 4.77 |
| 3 | C1-Si2-C5-N6 -49°; Si2-C5-N6-C7 157°; C5-N6-C7-C8 -179°; Si2-C5-C10-O11 -76°; C5-C10-O12-H26 2°; hydrogen bond O12-H···N6 1.98 Å | 5.44 |
| 4 | C1-Si2-C5-N6 -159°; Si2-C5-N6-C7 176°; C5-N6-C7-C8 -171°; Si2-C5-C10-O11 108°; C5-C10-O12-H26 179° | 9.08 |
| 5 | C1-Si2-C5-N6 71°; Si2-C5-N6-C7 102°; C5-N6-C7-C8 69°; Si2-C5-C10-O11 -49°; C5-C10-O12-H26 3°; hydrogen bond O12-H···N6 1.93 Å | 14.06 |

### C[Si](C)(C)[C@H](NS)C(=O)O

| conformer | shape | energy above the lowest (kJ/mol) |
| --- | --- | --- |
| 1 | C1-Si2-C5-N6 52°; Si2-C5-N6-S7 169°; C5-N6-S7-H22 64°; Si2-C5-C8-O9 97°; C5-C8-O10-H23 177° | 0.00 |
| 2 | C1-Si2-C5-N6 173°; Si2-C5-N6-S7 171°; C5-N6-S7-H22 -113°; Si2-C5-C8-O9 98°; C5-C8-O10-H23 178° | 6.27 |
| 3 | C1-Si2-C5-N6 -48°; Si2-C5-N6-S7 104°; C5-N6-S7-H22 63°; Si2-C5-C8-O9 112°; C5-C8-O10-H23 179°; hydrogen bond N6-H···O9 2.17 Å | 9.72 |
| 4 | C1-Si2-C5-N6 -165°; Si2-C5-N6-S7 95°; C5-N6-S7-H22 63°; Si2-C5-C8-O9 -67°; C5-C8-O10-H23 -178° | 18.44 |

### C[Si](C)(C)[C@H](N[SiH3])C(=O)O

| conformer | shape | energy above the lowest (kJ/mol) |
| --- | --- | --- |
| 1 | C1-Si2-C5-N6 -66°; Si2-C5-N6-Si7 148°; Si2-C5-C8-O9 97°; C5-C8-O10-H25 177° | 0.00 |
| 2 | C1-Si2-C5-N6 -167°; Si2-C5-N6-Si7 134°; Si2-C5-C8-O9 -63°; C5-C8-O10-H25 5° | 2.76 |
| 3 | C1-Si2-C5-N6 -53°; Si2-C5-N6-Si7 125°; Si2-C5-C8-O9 -60°; C5-C8-O10-H25 5° | 2.78 |
| 4 | C1-Si2-C5-N6 -66°; Si2-C5-N6-Si7 154°; Si2-C5-C8-O9 -78°; C5-C8-O10-H25 -178° | 4.18 |

### C[Si](C)(C)[C@H](Nc1ccc(C#N)cc1)C(=O)O

| conformer | shape | energy above the lowest (kJ/mol) |
| --- | --- | --- |
| 1 | C1-Si2-C5-N6 48°; Si2-C5-N6-C7 174°; C5-N6-C7-C8 -19°; Si2-C5-C15-O16 90°; C5-C15-O17-H33 177° | 0.00 |
| 2 | C1-Si2-C5-N6 -71°; Si2-C5-N6-C7 174°; C5-N6-C7-C8 166°; Si2-C5-C15-O16 -86°; C5-C15-O17-H33 -179° | 1.71 |
| 3 | C1-Si2-C5-N6 68°; Si2-C5-N6-C7 103°; C5-N6-C7-C8 -16°; Si2-C5-C15-O16 -70°; C5-C15-O17-H33 -177° | 9.98 |

### C[Si](C)(C)[C@H](Nc1ccc(F)cc1)C(=O)O

| conformer | shape | energy above the lowest (kJ/mol) |
| --- | --- | --- |
| 1 | C1-Si2-C5-N6 72°; Si2-C5-N6-C7 154°; C5-N6-C7-C8 24°; Si2-C5-C14-O15 -73°; C5-C14-O16-H32 5° | 0.00 |
| 2 | C1-Si2-C5-N6 46°; Si2-C5-N6-C7 176°; C5-N6-C7-C8 163°; Si2-C5-C14-O15 -88°; C5-C14-O16-H32 -180° | 1.70 |
| 3 | C1-Si2-C5-N6 -33°; Si2-C5-N6-C7 -45°; C5-N6-C7-C8 142°; Si2-C5-C14-O15 -29°; C5-C14-O16-H32 -1° | 11.40 |
| 4 | C1-Si2-C5-N6 63°; Si2-C5-N6-C7 123°; C5-N6-C7-C8 146°; Si2-C5-C14-O15 -71°; C5-C14-O16-H32 -177° | 12.05 |